# Reaction energies, calculated (gas phase, 298.15 K, ±1.8 to 4 kJ/mol)

reaction,ΔH (kJ/mol),Gibbs energy of reaction (kJ/mol)
CC(C)C1COC(Cl)C1 + O (water) = CC(C)C1COC(O)C1 + Cl (hydrogen chloride),3.2,5.2
CCC(Br)CF = CCC=CF + Br (hydrogen bromide),73.4,27.2
CC(=O)Oc1coc(C)n1 + O (water) = CC(=O)O (acetic acid) + Cc1nc(O)co1,-8.4,-14.1
NC(=O)COC(=O)c1cccc(S)c1 + O[N+](=O)[O-] (nitric acid) = NC(=O)COC(=O)c1ccc([N+](=O)[O-])c(S)c1 + O (water),-106.3,-94.3
CC(C)c1nc(CO)c[nH]1 + C (methane) = CCC (propane) + Cc1nc(CO)c[nH]1,16.4,6.4
NNc1ccc(B(O)O)[nH]1 + O[N+](=O)[O-] (nitric acid) = NNc1cc([N+](=O)[O-])c(B(O)O)[nH]1 + O (water),-150.2,-140.6
ClCC1C2CC12 + ClCl (chlorine) = ClCC1C2C(Cl)C12 + Cl (hydrogen chloride),-128.3,-125.3
CC(C)(C)c1cccc(OCC(=O)O)c1 + CN (methylamine) = CNC(=O)COc1cccc(C(C)(C)C)c1 + O (water),-45.2,-41.0